Conformers (calculated, gas phase, atoms numbered as in the SMILES, hydrogens last, from a machine-learned potential, ±0.1 kcal/mol):

C=CO[C@@H](C=O)/C=C/C

conformer	shape	ΔE (kcal/mol)
1	C1-C2-O3-C4 0°; C2-O3-C4-C5 69°; O3-C4-C5-O6 -156°; O3-C4-C7-C8 -6°	0.00
2	C1-C2-O3-C4 1°; C2-O3-C4-C5 69°; O3-C4-C5-O6 -150°; O3-C4-C7-C8 132°	0.60
3	C1-C2-O3-C4 7°; C2-O3-C4-C5 158°; O3-C4-C5-O6 -161°; O3-C4-C7-C8 -5°	0.83
4	C1-C2-O3-C4 1°; C2-O3-C4-C5 164°; O3-C4-C5-O6 -161°; O3-C4-C7-C8 144°	1.38
5	C1-C2-O3-C4 -163°; C2-O3-C4-C5 72°; O3-C4-C5-O6 -152°; O3-C4-C7-C8 -5°	2.21

CCS(=O)(=O)c1nc(N)nc(C(F)(F)F)n1

conformer	shape	ΔE (kcal/mol)
1	C1-C2-S3-O4 44°; C2-S3-C6-N7 164°; N7-C8-N9-H22 1°; N10-C11-C12-F13 -162°	0.00
2	C1-C2-S3-O4 67°; C2-S3-C6-N7 -180°; N7-C8-N9-H22 -180°; N10-C11-C12-F13 79°	0.32
3	C1-C2-S3-O4 -47°; C2-S3-C6-N7 30°; N7-C8-N9-H22 177°; N10-C11-C12-F13 23°	1.65
4	C1-C2-S3-O4 66°; C2-S3-C6-N7 0°; N7-C8-N9-H22 -180°; N10-C11-C12-F13 177°	1.81
5	C1-C2-S3-O4 -68°; C2-S3-C6-N7 0°; N7-C8-N9-H22 0°; N10-C11-C12-F13 81°	1.85

CC(C)(C)CC(=O)SCC(N)=O

conformer	shape	ΔE (kcal/mol)
1	C1-C2-C5-C6 54°; C2-C5-C6-O7 68°; C5-C6-S8-C9 -180°; C6-S8-C9-C10 -87°; S8-C9-C10-N11 82°; hydrogen bond N11-H···O7 2.08 Å	0.00
2	C1-C2-C5-C6 54°; C2-C5-C6-O7 67°; C5-C6-S8-C9 176°; C6-S8-C9-C10 87°; S8-C9-C10-N11 -82°; hydrogen bond N11-H···O7 2.06 Å	0.18

CC(=O)C[C@@H](CN)CP(C)C

conformer	shape	ΔE (kcal/mol)
1	C1-C2-C4-C5 155°; C2-C4-C5-C6 148°; C4-C5-C6-N7 60°; C5-C6-N7-H20 75°; C4-C5-C8-P9 56°	0.00
2	C1-C2-C4-C5 166°; C2-C4-C5-C6 167°; C4-C5-C6-N7 67°; C5-C6-N7-H20 -165°; C4-C5-C8-P9 -176°	0.15
3	C1-C2-C4-C5 173°; C2-C4-C5-C6 168°; C4-C5-C6-N7 -62°; C5-C6-N7-H20 -71°; C4-C5-C8-P9 -56°	0.91
4	C1-C2-C4-C5 158°; C2-C4-C5-C6 -52°; C4-C5-C6-N7 -48°; C5-C6-N7-H20 173°; C4-C5-C8-P9 66°	0.99
5	C1-C2-C4-C5 166°; C2-C4-C5-C6 167°; C4-C5-C6-N7 -67°; C5-C6-N7-H20 -58°; C4-C5-C8-P9 158°	1.20

NNc1cncc(C(=O)NCOC(=O)C2CCCCCC2)c1

conformer	shape	ΔE (kcal/mol)
1	H23-N1-N2-C3 83°; N1-N2-C3-C4 -24°; C6-C7-C8-O9 165°; C7-C8-N10-C11 -168°; C8-N10-C11-O12 77°	0.00
2	H23-N1-N2-C3 36°; N1-N2-C3-C4 -161°; C6-C7-C8-O9 -162°; C7-C8-N10-C11 -172°; C8-N10-C11-O12 90°	0.48
3	H23-N1-N2-C3 -94°; N1-N2-C3-C4 162°; C6-C7-C8-O9 30°; C7-C8-N10-C11 -156°; C8-N10-C11-O12 78°	0.75
4	H23-N1-N2-C3 84°; N1-N2-C3-C4 -25°; C6-C7-C8-O9 25°; C7-C8-N10-C11 174°; C8-N10-C11-O12 -85°	1.96
5	H23-N1-N2-C3 -93°; N1-N2-C3-C4 -21°; C6-C7-C8-O9 25°; C7-C8-N10-C11 173°; C8-N10-C11-O12 -83°	2.85

CC(=O)O[C@@H](O)COc1ccccc1

conformer	shape	ΔE (kcal/mol)
1	C1-C2-O4-C5 178°; C2-O4-C5-O6 67°; O4-C5-O6-H19 -71°; O4-C5-C7-O8 68°; C5-C7-O8-C9 179°; hydrogen bond O6-H···O3 2.15 Å	0.00
2	C1-C2-O4-C5 -179°; C2-O4-C5-O6 66°; O4-C5-O6-H19 -75°; O4-C5-C7-O8 167°; C5-C7-O8-C9 178°; hydrogen bond O6-H···O3 2.21 Å	0.78
3	C1-C2-O4-C5 177°; C2-O4-C5-O6 67°; O4-C5-O6-H19 -69°; O4-C5-C7-O8 68°; C5-C7-O8-C9 79°; hydrogen bond O6-H···O3 2.14 Å	0.79
4	C1-C2-O4-C5 180°; C2-O4-C5-O6 66°; O4-C5-O6-H19 -74°; O4-C5-C7-O8 164°; C5-C7-O8-C9 101°; hydrogen bond O6-H···O3 2.17 Å	1.65
5	C1-C2-O4-C5 -177°; C2-O4-C5-O6 156°; O4-C5-O6-H19 76°; O4-C5-C7-O8 -67°; C5-C7-O8-C9 -180°	1.87